Enthalpies of isomers, computed (isolated molecules, 298.15 K, ±0.009 eV)

C9H10ClNO4:

isomer: enthalpy above the lowest of these (eV)
O=[N+]([O-])[C@@H](O)[C@@H](O)Cc1ccc(Cl)cc1: 0.000
O=[N+]([O-])[C@@H](O)[C@H](O)Cc1ccc(Cl)cc1: 0.008

C6H11O5P:

CC(=O)C/C=C\COP(=O)(O)O: 0.000
CC(=O)C/C=C/COP(=O)(O)O: 0.065

C6H10O3:

CO[C@@H]1CC[C@@H](O)C1=O: 0.000
CO[C@@H]1CC[C@H](O)C1=O: 0.011

C3H5BBrNO4:

O=C(CB(O)O)O/N=C\Br: 0.000
O=C(CB(O)O)O/N=C/Br: 0.130